# Calculated proton affinities of NCSCCc1ccccc1 (gas phase, 298.15 K, from a machine-learned potential, ±0.5 kcal/mol)

ion formed: atom, proton affinity (kcal/mol)
- [NH3+]CSCCc1ccccc1: N, 227.8
- NC[SH+]CCc1ccccc1: S, 210.5